Electron affinities of radicals (calculated, isolated molecules, 298.15 K, ±2 kJ/mol)

radical	anion	electron affinity (kJ/mol)
N#C[CH]C=Cc1cccc(O)c1	N#C[CH-]C=Cc1cccc(O)c1	195
[CH2]C(=O)Oc1csc(C(C)(C)C)n1	[CH2-]C(=O)Oc1csc(C(C)(C)C)n1	212
N#CCC=Cc1cccc([O])c1	N#CCC=Cc1cccc([O-])c1	247
CC(C)CNC(=O)c1cccc([O])c1	CC(C)CNC(=O)c1cccc([O-])c1	250
CC(C)C[N]C(=O)c1cccc(O)c1	CC(C)C[N-]C(=O)c1cccc(O)c1	290